# Bond strengths (computed, gas phase, 298.15 K, some bonds left out, ±0.5 kcal/mol)

## O=C=NCCc1ccccc1

bond	radicals formed	bond dissociation enthalpy (kcal/mol)
C-N	[N]=C=O + [CH2]Cc1ccccc1	93.3
C-C	[CH2]N=C=O + benzyl radical ([CH2]c1ccccc1)	72.9
C-C	[CH2]CN=C=O + phenyl radical ([c]1ccccc1)	104.7
C-H	O=C=N[CH]Cc1ccccc1 + hydrogen atom ([H])	93.1
C-H	O=C=NC[CH]c1ccccc1 + hydrogen atom ([H])	90.0
C-H	O=C=NCCc1[c]cccc1 + hydrogen atom ([H])	112.9
C-H	O=C=NCCc1c[c]ccc1 + hydrogen atom ([H])	112.9
C-H	O=C=NCCc1cc[c]cc1 + hydrogen atom ([H])	113.0

## C=Cc1cscc1C(C)=O

bond	radicals formed	bond dissociation enthalpy (kcal/mol)
C-C	vinyl radical ([CH]=C) + CC(=O)c1[c]csc1	117.2
C-C	C=Cc1[c]csc1 + acetyl radical (C[C]=O)	98.7
C-C	C=Cc1cscc1[C]=O + methyl radical ([CH3])	84.3
C-H	[CH]=Cc1cscc1C(C)=O + hydrogen atom ([H])	110.9
C-H	C=[C]c1cscc1C(C)=O + hydrogen atom ([H])	103.9
C-H	C=Cc1[c]scc1C(C)=O + hydrogen atom ([H])	117.9
C-H	C=Cc1cs[c]c1C(C)=O + hydrogen atom ([H])	117.0
C-H	[CH2]C(=O)c1cscc1C=C + hydrogen atom ([H])	96.8

## O=C(O)C(CF)Nc1ccccc1

bond	radicals formed	bond dissociation enthalpy (kcal/mol)
C-O	O=[C]C(CF)Nc1ccccc1 + hydroxyl radical ([OH])	108.8
C-C	O=[C]O + FC[CH]Nc1ccccc1	80.4
C-C	O=C(O)[CH]Nc1ccccc1 + [CH2]F	68.7
C-F	[CH2]C(Nc1ccccc1)C(=O)O + fluorine atom ([F])	112.7
C-N	O=C(O)[CH]CF + [NH]c1ccccc1	67.7
C-N	[NH]C(CF)C(=O)O + phenyl radical ([c]1ccccc1)	100.5
C-H	O=C(O)[C](CF)Nc1ccccc1 + hydrogen atom ([H])	78.7
C-H	O=C(O)C([CH]F)Nc1ccccc1 + hydrogen atom ([H])	100.5
N-H	O=C(O)C(CF)[N]c1ccccc1 + hydrogen atom ([H])	88.8
C-H	O=C(O)C(CF)Nc1[c]cccc1 + hydrogen atom ([H])	112.0
C-H	O=C(O)C(CF)Nc1c[c]ccc1 + hydrogen atom ([H])	112.9
C-H	O=C(O)C(CF)Nc1cc[c]cc1 + hydrogen atom ([H])	113.8